Bonds broken and formed (computed, gas phase, 298.15 K, bond dissociation enthalpies in kJ/mol, from a machine-learned potential, ±2 kJ/mol)

C=CC(O)C(F)F + Cl -> C=CC(O)Cl + FCF: ΔH 41.4 kJ/mol
  broken: C-C in C=CC(O)C(F)F 318.2, Cl-H in Cl 431.1
  formed: C-Cl in C=CC(O)Cl 282.8, C-H in FCF 425.1

CCC(C)(C)c1ccncc1 + CCl -> CC + CC(C)(CCl)c1ccncc1: ΔH -6.5 kJ/mol
  broken: C-C in CCC(C)(C)c1ccncc1 377.3, C-Cl in CCl 349.7
  formed: C-C in CC 376.5, C-Cl in CC(C)(CCl)c1ccncc1 357.0